Calculated tautomeric equilibria (gas phase, 298.15 K, ±2 kJ/mol)

tautomer A: tautomer B; ΔH (A to B) (kJ/mol); ΔG (A to B) (kJ/mol)
COC(O)(CN)C(N)=O: COC(O)(CN)C(=N)O; 66.4; 64.4
COC(O)(CN)CC(N)=O: COC(O)(C=C(N)O)CN; 94.0; 95.0
COC(O)(CN)CC(N)=O: COC(O)(CN)CC(=N)O; 53.7; 55.2
COC(O)(CNC(C)=O)C(=O)O: C=C(O)NCC(O)(OC)C(=O)O; 125.4; 126.0
COC(O)(CNC(C)=O)C(=O)O: COC(O)(CN=C(C)O)C(=O)O; 69.9; 72.2
COC(O)(CNC(C)=O)C(F)F: C=C(O)NCC(O)(OC)C(F)F; 114.3; 114.5
COC(O)(CNC(C)=O)C(F)F: COC(O)(CN=C(C)O)C(F)F; 62.2; 61.3
COC(O)(COC(C)=O)C1CCC1: C=C(O)OCC(O)(OC)C1CCC1; 102.9; 105.0
COC(O)(CS)NC(C)=O: COC(O)(CS)N=C(C)O; 54.4; 54.3
COC(O)(CS)NC(C)=O: C=C(O)NC(O)(CS)OC; 117.6; 119.5
COC(O)(C[N+](=O)[O-])N(C)C: COC(O)(C=[N+]([O-])O)N(C)C; 58.6; 58.5
COC(O)(C[N+](=O)[O-])c1ccc(C(F)(F)F)cc1: COC(O)(C=[N+]([O-])O)c1ccc(C(F)(F)F)cc1; 57.8; 57.3